Bond dissociation enthalpies, calculated (isolated molecules, 298.15 K, some bonds left out, ±0.5 kcal/mol):

CP(C)CNC(=O)CN:

bond: radicals formed | bond dissociation enthalpy (kcal/mol)
- C-P: C[P]C + [CH2]NC(=O)CN | 65.9
- C-P: methyl radical, [CH3] + C[P]CNC(=O)CN | 75.2
- C-C: CP(C)CN[C]=O + [CH2]N | 82.8
- C-N: [CH2]C(=O)NCP(C)C + amino radical, [NH2] | 84.8
- C-H: CP(C)CNC(=O)[CH]N + hydrogen atom, [H] | 88.2
- C-H: CP(C)[CH]NC(=O)CN + hydrogen atom, [H] | 90.1
- C-N: [CH2]P(C)C + [NH]C(=O)CN | 92.1
- C-N: CP(C)C[NH] + NC[C]=O | 96.3
- C-H: [CH2]P(C)CNC(=O)CN + hydrogen atom, [H] | 97.1
- N-H: CP(C)CNC(=O)C[NH] + hydrogen atom, [H] | 99.6
- N-H: CP(C)C[N]C(=O)CN + hydrogen atom, [H] | 104.5

CS(=O)(=O)C(N)C(=O)NCBr:

- C-S: C[S](=O)=O + N[CH]C(=O)NCBr | 60.3
- C-Br: [CH2]NC(=O)C(N)S(C)(=O)=O + bromine atom, [Br] | 65.0
- C-S: methyl radical, [CH3] + NC(C(=O)NCBr)[S](=O)=O | 73.2
- C-H: CS(=O)(=O)[C](N)C(=O)NCBr + hydrogen atom, [H] | 81.3
- C-C: CS(=O)(=O)[CH]N + O=[C]NCBr | 81.7
- C-N: CS(=O)(=O)[CH]C(=O)NCBr + amino radical, [NH2] | 88.9
- C-H: CS(=O)(=O)C(N)C(=O)N[CH]Br + hydrogen atom, [H] | 97.3
- C-N: CS(=O)(=O)C(N)C([NH])=O + [CH2]Br | 99.9
- C-N: CS(=O)(=O)C(N)[C]=O + [NH]CBr | 103.2
- N-H: CS(=O)(=O)C([NH])C(=O)NCBr + hydrogen atom, [H] | 104.7
- C-H: [CH2]S(=O)(=O)C(N)C(=O)NCBr + hydrogen atom, [H] | 105.6
- N-H: CS(=O)(=O)C(N)C(=O)[N]CBr + hydrogen atom, [H] | 114.4

CS(=O)(=O)C(N)C(=O)NCC#N:

- C-S: C[S](=O)=O + N#CCNC(=O)[CH]N | 59.9
- C-C: CS(=O)(=O)[CH]N + N#CCN[C]=O | 81.4
- C-H: CS(=O)(=O)[C](N)C(=O)NCC#N + hydrogen atom, [H] | 81.4
- C-H: CS(=O)(=O)C(N)C(=O)N[CH]C#N + hydrogen atom, [H] | 86.4
- C-N: CS(=O)(=O)C(N)C([NH])=O + [CH2]C#N | 88.9
- C-N: CS(=O)(=O)[CH]C(=O)NCC#N + amino radical, [NH2] | 89.0
- C-N: CS(=O)(=O)C(N)[C]=O + N#CC[NH] | 103.0
- N-H: CS(=O)(=O)C([NH])C(=O)NCC#N + hydrogen atom, [H] | 104.3
- C-H: [CH2]S(=O)(=O)C(N)C(=O)NCC#N + hydrogen atom, [H] | 105.4
- C-C: [CH2]NC(=O)C(N)S(C)(=O)=O + [C]#N | 110.4
- N-H: CS(=O)(=O)C(N)C(=O)[N]CC#N + hydrogen atom, [H] | 112.2

CS(=O)(=O)C(N)C(=O)NCC(=O)O:

- C-S: C[S](=O)=O + N[CH]C(=O)NCC(=O)O | 61.4
- C-S: methyl radical, [CH3] + NC(C(=O)NCC(=O)O)[S](=O)=O | 73.1
- C-C: CS(=O)(=O)[CH]N + O=[C]NCC(=O)O | 81.6
- C-H: CS(=O)(=O)[C](N)C(=O)NCC(=O)O + hydrogen atom, [H] | 82.2
- C-C: [CH2]NC(=O)C(N)S(C)(=O)=O + O=[C]O | 87.4
- C-H: CS(=O)(=O)C(N)C(=O)N[CH]C(=O)O + hydrogen atom, [H] | 88.8
- C-N: CS(=O)(=O)[CH]C(=O)NCC(=O)O + amino radical, [NH2] | 90.9
- C-N: CS(=O)(=O)C(N)C([NH])=O + [CH2]C(=O)O | 96.7
- C-N: CS(=O)(=O)C(N)[C]=O + [NH]CC(=O)O | 104.4
- C-H: [CH2]S(=O)(=O)C(N)C(=O)NCC(=O)O + hydrogen atom, [H] | 105.5
- N-H: CS(=O)(=O)C([NH])C(=O)NCC(=O)O + hydrogen atom, [H] | 106.5
- C-O: CS(=O)(=O)C(N)C(=O)NC[C]=O + hydroxyl radical, [OH] | 110.3
- O-H: CS(=O)(=O)C(N)C(=O)NCC([O])=O + hydrogen atom, [H] | 111.6
- N-H: CS(=O)(=O)C(N)C(=O)[N]CC(=O)O + hydrogen atom, [H] | 114.6

CS(=O)(=O)C(N)C(=O)NCC=O:

- C-S: C[S](=O)=O + N[CH]C(=O)NCC=O | 60.8
- C-S: methyl radical, [CH3] + NC(C(=O)NCC=O)[S](=O)=O | 72.5
- C-C: [CH2]NC(=O)C(N)S(C)(=O)=O + formyl radical, [CH]=O | 78.3
- C-C: CS(=O)(=O)[CH]N + O=[C]NCC=O | 81.0
- C-H: CS(=O)(=O)[C](N)C(=O)NCC=O + hydrogen atom, [H] | 82.1
- C-H: CS(=O)(=O)C(N)C(=O)N[CH]C=O + hydrogen atom, [H] | 82.8
- C-N: CS(=O)(=O)[CH]C(=O)NCC=O + amino radical, [NH2] | 88.8
- C-H: CS(=O)(=O)C(N)C(=O)NC[C]=O + hydrogen atom, [H] | 90.4
- C-N: CS(=O)(=O)C(N)C([NH])=O + [CH2]C=O | 93.7
- N-H: CS(=O)(=O)C([NH])C(=O)NCC=O + hydrogen atom, [H] | 104.1
- C-N: CS(=O)(=O)C(N)[C]=O + [NH]CC=O | 104.4
- C-H: [CH2]S(=O)(=O)C(N)C(=O)NCC=O + hydrogen atom, [H] | 105.5
- N-H: CS(=O)(=O)C(N)C(=O)[N]CC=O + hydrogen atom, [H] | 114.2

CS(=O)(=O)C(N)C(=O)NCCN:

- C-S: C[S](=O)=O + N[CH]C(=O)NCCN | 56.7
- C-S: methyl radical, [CH3] + NCCNC(=O)C(N)[S](=O)=O | 71.0
- C-C: [CH2]NC(=O)C(N)S(C)(=O)=O + [CH2]N | 77.7
- C-C: CS(=O)(=O)[CH]N + NCCN[C]=O | 79.3
- C-H: CS(=O)(=O)[C](N)C(=O)NCCN + hydrogen atom, [H] | 87.5
- C-N: [CH2]CNC(=O)C(N)S(C)(=O)=O + amino radical, [NH2] | 87.9
- C-N: CS(=O)(=O)[CH]C(=O)NCCN + amino radical, [NH2] | 89.3
- C-H: CS(=O)(=O)C(N)C(=O)N[CH]CN + hydrogen atom, [H] | 92.3
- C-H: CS(=O)(=O)C(N)C(=O)NC[CH]N + hydrogen atom, [H] | 93.3
- C-N: CS(=O)(=O)C(N)C([NH])=O + [CH2]CN | 101.4
- N-H: CS(=O)(=O)C(N)C(=O)NCC[NH] + hydrogen atom, [H] | 101.6
- N-H: CS(=O)(=O)C([NH])C(=O)NCCN + hydrogen atom, [H] | 102.5
- C-H: [CH2]S(=O)(=O)C(N)C(=O)NCCN + hydrogen atom, [H] | 103.3
- C-N: CS(=O)(=O)C(N)[C]=O + [NH]CCN | 103.3
- N-H: CS(=O)(=O)C(N)C(=O)[N]CCN + hydrogen atom, [H] | 110.7

CS(=O)(=O)C(N)C(=O)NCCO:

- C-S: C[S](=O)=O + N[CH]C(=O)NCCO | 60.6
- C-S: methyl radical, [CH3] + NC(C(=O)NCCO)[S](=O)=O | 72.5
- C-C: CS(=O)(=O)[CH]N + O=[C]NCCO | 80.8
- C-C: [CH2]NC(=O)C(N)S(C)(=O)=O + [CH2]O | 82.6
- C-N: CS(=O)(=O)[CH]C(=O)NCCO + amino radical, [NH2] | 88.0
- C-H: CS(=O)(=O)[C](N)C(=O)NCCO + hydrogen atom, [H] | 89.3
- C-H: CS(=O)(=O)C(N)C(=O)NC[CH]O + hydrogen atom, [H] | 93.7
- C-H: CS(=O)(=O)C(N)C(=O)N[CH]CO + hydrogen atom, [H] | 96.1
- C-O: [CH2]CNC(=O)C(N)S(C)(=O)=O + hydroxyl radical, [OH] | 97.1
- N-H: CS(=O)(=O)C([NH])C(=O)NCCO + hydrogen atom, [H] | 101.4
- C-N: CS(=O)(=O)C(N)C([NH])=O + [CH2]CO | 102.0
- C-N: CS(=O)(=O)C(N)[C]=O + [NH]CCO | 103.4
- C-H: [CH2]S(=O)(=O)C(N)C(=O)NCCO + hydrogen atom, [H] | 105.0
- O-H: CS(=O)(=O)C(N)C(=O)NCC[O] + hydrogen atom, [H] | 106.9
- N-H: CS(=O)(=O)C(N)C(=O)[N]CCO + hydrogen atom, [H] | 110.8

CS(=O)(=O)C(N)C(=O)NCCl:

- C-S: C[S](=O)=O + N[CH]C(=O)NCCl | 55.5
- C-S: methyl radical, [CH3] + NC(C(=O)NCCl)[S](=O)=O | 71.7
- C-Cl: [CH2]NC(=O)C(N)S(C)(=O)=O + chlorine atom, [Cl] | 77.4
- C-C: CS(=O)(=O)[CH]N + O=[C]NCCl | 80.1
- C-N: CS(=O)(=O)[CH]C(=O)NCCl + amino radical, [NH2] | 87.7
- C-H: CS(=O)(=O)[C](N)C(=O)NCCl + hydrogen atom, [H] | 88.1
- C-H: CS(=O)(=O)C(N)C(=O)N[CH]Cl + hydrogen atom, [H] | 94.8
- C-N: CS(=O)(=O)C(N)C([NH])=O + [CH2]Cl | 97.4
- C-N: CS(=O)(=O)C(N)[C]=O + [NH]CCl | 101.4
- N-H: CS(=O)(=O)C([NH])C(=O)NCCl + hydrogen atom, [H] | 102.6
- C-H: [CH2]S(=O)(=O)C(N)C(=O)NCCl + hydrogen atom, [H] | 104.2
- N-H: CS(=O)(=O)C(N)C(=O)[N]CCl + hydrogen atom, [H] | 114.2